**Bonds broken and formed, calculated (isolated molecules, 298.15 K, bond dissociation enthalpies in kJ/mol, ±2 kJ/mol)**

O=[N+]([O-])c1ccc(CO)cc1 + S → O=[N+]([O-])c1ccc(CO)cc1S + [H][H]; broken C-H in O=[N+]([O-])c1ccc(CO)cc1 482.7, S-H in S 380.5; formed C-S in O=[N+]([O-])c1ccc(CO)cc1S 365.1, H-H in [H][H] 435.4; ΔH 863.2 - 800.5 = 62.7 kJ/mol

O=C1CC(C(F)(F)F)CN1Cl + OO → O=C1CC(O)CN1Cl + OC(F)(F)F; broken C-C in O=C1CC(C(F)(F)F)CN1Cl 409.0, O-O in OO 209.5; formed C-O in O=C1CC(O)CN1Cl 393.7, C-O in OC(F)(F)F 479.6; ΔH 618.5 - 873.3 = -254.8 kJ/mol

CCCC(C)NC(C)=O + C → CC + CCC(C)NC(C)=O; broken C-C in CCCC(C)NC(C)=O 373.2, C-H in C 438.0; formed C-C in CC 376.5, C-H in CCC(C)NC(C)=O 423.5; ΔH 811.2 - 800.0 = 11.2 kJ/mol

C#Cc1ncccc1Br + C → Cc1ncccc1Br + C#C; broken C-C in C#Cc1ncccc1Br 557.1, C-H in C 438.0; formed C-C in Cc1ncccc1Br 425.3, C-H in C#C 557.2; ΔH 995.1 - 982.5 = 12.6 kJ/mol

C#Cc1c[nH]c2cc(O)ccc12 + [H][H] → C#Cc1c[nH]c2ccccc12 + O; broken C-O in C#Cc1c[nH]c2cc(O)ccc12 464.8, H-H in [H][H] 435.4; formed C-H in C#Cc1c[nH]c2ccccc12 472.9, O-H in O 496.4; ΔH 900.2 - 969.3 = -69.1 kJ/mol

SC1C=C(CCl)C1 + CCl → CCC1=CC(S)C1 + ClCl; broken C-Cl in SC1C=C(CCl)C1 287.4, C-Cl in CCl 349.7; formed C-C in CCC1=CC(S)C1 313.4, Cl-Cl in ClCl 242.0; ΔH 637.1 - 555.4 = 81.7 kJ/mol